Calculated heats of reaction (isolated molecules, 298.15 K, from a machine-learned potential, ±0.6 kcal/mol):

reaction: type | ΔH (kcal/mol) | ΔG (kcal/mol)
O=[N+]([O-])OCC1CO1 + water, O -> hydroxymethyloxirane, OCC1CO1 + nitric acid, O[N+](=O)[O-]: hydrolysis of the nitrate | 2.9 | 1.9
O=[N+]([O-])OCC1CO1 + water, O -> O=[N+]([O-])OCC(O)CO: opening of the epoxide with water | -23.5 | -12.5